Proton affinities (calculated, gas phase, 298.15 K, machine-learned potential, ±2 kJ/mol)

C=CC(C=O)C(C)(C)C:

ion formed: atom, proton affinity (kJ/mol)
C=CC(C=[OH+])C(C)(C)C: O, 814.6

Cc1ccc(-c2ccccc2)cc1C(N)=O:

Cc1ccc(-c2ccccc2)cc1C(N)=[OH+]: O, 903.9

CC(=O)NN1CCC(Cl)CC1:

CC(=O)N[NH+]1CCC(Cl)CC1: N, 936.8
CC(=[OH+])NN1CCC(Cl)CC1: O, 926.6

C=Cc1cccc(CN)n1:

C=Cc1cccc(CN)[nH+]1: N, 989.0
C=Cc1cccc(C[NH3+])n1: N, 956.9

N=C[SiH3]:

[NH2+]=C[SiH3]: N, 900.3

C=CC1CCC(C(=O)O)C(N)C1:

C=CC1CCC(C(=O)O)C([NH3+])C1: N, 949.8

Nc1cccc(S(=O)(=O)NCCO)c1:

Nc1cccc(S(=O)(=[OH+])NCCO)c1: O, 880.4
[NH3+]c1cccc(S(=O)(=O)NCCO)c1: N, 862.5

CC(=O)C(=C=O)Cc1ccc(C)cc1:

CC(=[OH+])C(=C=O)Cc1ccc(C)cc1: O, 898.3
CC(=O)C(=C=[OH+])Cc1ccc(C)cc1: O, 680.8

O=C(C=CO)CCCl:

OC=CC(=[OH+])CCCl: O, 847.8

SC(c1ccccc1)C1CO1:

SC(c1ccccc1)C1C[OH+]1: O, 826.1
[SH2+]C(c1ccccc1)C1CO1: S, 815.1